Geometry (computed, isolated molecules, Å, at the energy minimum)

CC(=O)OB(O)[C@H]1CCS[C@H]2CCCN[C@@H]21, C10H18BNO3S

34
CC(=O)OB(O)[C@H]1CCS[C@H]2CCCN[C@@H]21
H -2.894 2.783 0.059
H -1.525 -4.165 0.198
H -1.698 -2.692 -1.836
H 0.369 -1.614 -1.770
H -1.769 3.960 0.715
H 0.531 1.253 2.061
H 1.702 -2.186 0.518
C 0.251 -0.687 0.033
C -0.756 -3.422 -0.021
O -0.984 3.564 -2.246
C -0.208 -2.833 1.274
H 2.427 1.925 0.529
C 1.306 0.316 -0.440
C -2.235 3.609 -0.203
C 0.817 -1.740 0.983
C -1.329 -2.306 -0.887
H -2.798 4.408 -0.671
H 1.966 -0.219 -1.131
H -0.547 -0.160 0.569
C 2.180 0.876 0.711
C -1.176 3.118 -1.138
S 1.312 -0.977 2.567
H 2.108 1.210 2.845
H 3.126 0.336 0.757
H 0.462 2.534 -2.829
O 1.009 1.809 -2.490
B 0.597 1.450 -1.264
C 1.500 0.756 2.064
H 0.238 -3.605 1.903
H -2.178 -1.848 -0.371
H -1.027 -2.390 1.846
O -0.457 2.118 -0.596
H 0.040 -3.932 -0.571
N -0.362 -1.249 -1.168

Rotational constants (GHz): 0.692, 0.315, 0.270

CC(=O)OB(O)[C@H]1CCS[C@@H]2CCCN[C@H]21, C10H18BNO3S

34
CC(=O)OB(O)[C@H]1CCS[C@@H]2CCCN[C@H]21
H 1.123 2.014 -0.946
H -0.134 3.142 -1.426
N -1.427 -0.867 0.322
H 1.138 -0.453 -0.483
C 0.136 2.084 -1.406
H -0.755 1.532 -3.296
H 3.074 1.562 2.353
H -1.609 -0.388 -1.747
H -1.337 1.840 2.728
H -0.226 -3.977 -0.201
C 0.400 -2.271 -1.364
C -1.537 -2.315 0.187
C -0.162 -2.894 -0.093
S 0.974 -0.096 -2.864
C -0.903 1.319 -0.572
H 2.615 -0.126 2.501
H 0.877 2.187 -3.439
H -2.324 -0.475 0.582
H -1.894 1.726 -0.791
O -1.656 1.830 1.813
C -0.946 -0.194 -0.889
O 0.659 1.250 1.435
C 2.449 0.868 2.913
H -2.215 -2.599 -0.632
H 2.706 0.889 3.965
C 1.011 1.237 2.732
C 0.425 -0.749 -1.255
H -0.232 -2.546 -2.213
H 0.493 -2.680 0.755
C 0.229 1.560 -2.829
B -0.664 1.458 0.983
O 0.254 1.492 3.640
H -1.948 -2.714 1.113
H 1.403 -2.644 -1.578

Rotational constants (GHz): 0.631, 0.363, 0.314

CC(=O)OB(O)[C@H]1CCS[C@@H]2CCCN[C@@H]21, C10H18BNO3S

34
CC(=O)OB(O)[C@H]1CCS[C@@H]2CCCN[C@@H]21
C -0.146 -0.834 0.146
O 1.003 3.242 -2.365
H 0.706 -2.803 2.885
C -2.081 0.658 0.786
S -1.885 -1.778 2.110
C 2.182 -1.983 1.518
H 2.296 -2.914 0.954
H -0.803 -1.052 -0.699
C 2.283 -0.799 0.566
H 2.988 -1.949 2.254
C -2.776 -0.692 0.975
H -0.427 1.209 -4.158
H -0.319 -2.908 0.675
H -0.202 2.925 -4.582
H 1.332 -1.554 -1.061
N 1.207 -0.775 -0.425
C 0.828 -1.952 2.214
H -2.338 1.313 1.619
C 0.097 2.458 -2.531
H 2.242 0.135 1.131
B 0.125 1.606 -0.253
H 1.405 2.988 -0.560
H -3.765 -0.564 1.411
H -1.664 2.374 -3.718
H -0.125 0.656 1.694
H -2.911 -1.206 0.024
C -0.592 2.237 -3.841
C -0.311 -1.946 1.196
H -2.482 1.115 -0.123
O 1.102 2.427 0.170
H 0.757 -1.053 2.831
C -0.545 0.543 0.692
H 3.229 -0.803 0.026
O -0.410 1.678 -1.562

Rotational constants (GHz): 0.767, 0.323, 0.263